# Isomers (calculated, gas phase, 298.15 K, ±0.3 kcal/mol)

## C15H22N4O3S2

| isomer | relative enthalpy (kcal/mol) |
| --- | --- |
| C=C[C@@]12CCSC[C@]1(S(C)(=O)=O)[C@H](NN)c1c(OCC)ncnc12 | 0.0 |
| C=C[C@@]12CCSC[C@]1(S(C)(=O)=O)[C@@H](NN)c1c(OCC)ncnc12 | 1.9 |
| C=C[C@@]12CCSC[C@@]1(S(C)(=O)=O)[C@H](NN)c1c(OCC)ncnc12 | 8.9 |
| C=C[C@@]12CCSC[C@@]1(S(C)(=O)=O)[C@@H](NN)c1c(OCC)ncnc12 | 11.6 |

## C10H15N5S

| isomer | relative enthalpy (kcal/mol) |
| --- | --- |
| NC[C@@H]1CCC[C@H](/N=N/c2ccncn2)S1 | 0.0 |
| NC[C@@H]1CCC[C@@H](/N=N/c2ccncn2)S1 | 2.8 |

## C14H23BrFN3O3SSi

| isomer | relative enthalpy (kcal/mol) |
| --- | --- |
| C[Si](C)(C)[C@@H]1[C@H](CN)Oc2nc(F)ccc2CC[C@@]1(Br)S(N)(=O)=O | 0.0 |
| C[Si](C)(C)[C@@H]1[C@H](CN)Oc2nc(F)ccc2CC[C@]1(Br)S(N)(=O)=O | 0.1 |
| C[Si](C)(C)[C@@H]1[C@@H](CN)Oc2nc(F)ccc2CC[C@]1(Br)S(N)(=O)=O | 0.5 |
| C[Si](C)(C)[C@@H]1[C@@H](CN)Oc2nc(F)ccc2CC[C@@]1(Br)S(N)(=O)=O | 6.7 |

## C15H21F4N5

| isomer | relative enthalpy (kcal/mol) |
| --- | --- |
| CN(C)[C@@]1(NN)C[C@@H](C(F)(F)F)C[C@@H](F)[C@H]1/N=N/c1ccccc1 | 0.0 |
| CN(C)[C@@]1(NN)C[C@@H](C(F)(F)F)C[C@H](F)[C@@H]1/N=N/c1ccccc1 | 1.2 |
| CN(C)[C@@]1(NN)C[C@H](C(F)(F)F)C[C@@H](F)[C@@H]1/N=N/c1ccccc1 | 3.8 |